## Conformers (calculated, isolated molecules, atoms numbered as in the SMILES, hydrogens last, machine-learned potential, ±0.1 kcal/mol)

### C[C@H](c1cccnc1)N(C)c1ccccc1S

| conformer | shape | ΔE (kcal/mol) |
| --- | --- | --- |
| 1 | C1-C2-C3-C4 -78°; C1-C2-N9-C10 -59°; C2-N9-C11-C12 36°; C15-C16-S17-H33 -170° | 0.00 |
| 2 | C1-C2-C3-C4 -37°; C1-C2-N9-C10 67°; C2-N9-C11-C12 -103°; C15-C16-S17-H33 -162° | 0.01 |
| 3 | C1-C2-C3-C4 -66°; C1-C2-N9-C10 -177°; C2-N9-C11-C12 -56°; C15-C16-S17-H33 -180° | 0.05 |
| 4 | C1-C2-C3-C4 112°; C1-C2-N9-C10 -178°; C2-N9-C11-C12 -58°; C15-C16-S17-H33 179° | 0.61 |

### O=C(/C=C/C1CC1)CO

| conformer | shape | ΔE (kcal/mol) |
| --- | --- | --- |
| 1 | O1-C2-C3-C4 -1°; C3-C4-C5-C6 145°; O1-C2-C8-O9 0°; C2-C8-O9-H19 0°; hydrogen bond O9-H···O1 2.00 Å | 0.00 |
| 2 | O1-C2-C3-C4 -179°; C3-C4-C5-C6 147°; O1-C2-C8-O9 0°; C2-C8-O9-H19 1°; hydrogen bond O9-H···O1 1.97 Å | 0.34 |
| 3 | O1-C2-C3-C4 1°; C3-C4-C5-C6 -36°; O1-C2-C8-O9 0°; C2-C8-O9-H19 0°; hydrogen bond O9-H···O1 2.01 Å | 1.78 |
| 4 | O1-C2-C3-C4 -1°; C3-C4-C5-C6 -71°; O1-C2-C8-O9 0°; C2-C8-O9-H19 0°; hydrogen bond O9-H···O1 2.01 Å | 1.90 |
| 5 | O1-C2-C3-C4 -3°; C3-C4-C5-C6 145°; O1-C2-C8-O9 156°; C2-C8-O9-H19 -73° | 4.37 |

### CCOc1cccc2c1C[C@H]([Si](C)(C)C)C2

| conformer | shape | ΔE (kcal/mol) |
| --- | --- | --- |
| 1 | C1-C2-O3-C4 180°; C2-O3-C4-C5 1°; C10-C11-Si12-C13 -61° | 0.00 |
| 2 | C1-C2-O3-C4 -180°; C2-O3-C4-C5 -1°; C10-C11-Si12-C13 -176° | 0.01 |
| 3 | C1-C2-O3-C4 -78°; C2-O3-C4-C5 -4°; C10-C11-Si12-C13 -63° | 1.16 |
| 4 | C1-C2-O3-C4 79°; C2-O3-C4-C5 4°; C10-C11-Si12-C13 179° | 1.20 |